# Computed reaction enthalpies from bond strengths (isolated molecules, 298.15 K, bond dissociation enthalpies in kcal/mol, ±0.5 kcal/mol)

COC(=O)CC(C)F + methane, C -> CCC(=O)OC + CCF; broken C-C in COC(=O)CC(C)F 87.2, C-H in methane, C 104.7; formed C-C in CCC(=O)OC 86.6, C-H in CCF 99.2; ΔH 191.9 - 185.8 = 6.1 kcal/mol